**Interaction energies (computed, gas phase, molecules kept rigid in the shapes that they have in contact, zero with the same shapes far apart, machine-learned potential, ±0.1 kcal/mol)**

**FCO[SiH3] and Clc1ccccc1, Si···C**

distance (Å): interaction energy (kcal/mol)
3.25: -1.6
3.45: -3.5
3.65: -4.0
3.85: -3.7
4.05: -3.3
4.35: -2.5
4.65: -1.9
5.15: -1.1
5.65: -0.7
6.65: -0.3
7.65: -0.2
9.65: -0.1

**C[S@@](=O)CCCl and O, O···H**

1.47: -3.7
1.67: -8.6
1.87: -9.6
2.07: -9.1
2.27: -8.0
2.57: -6.2
2.87: -4.6
3.37: -2.8
3.87: -1.8
4.87: -0.8
5.87: -0.4
7.87: -0.1

**NCCS and CC=O, N···C**

2.65: -3.2
2.85: -5.2
3.05: -5.7
3.25: -5.4
3.45: -4.8
3.75: -3.8
4.05: -2.9
4.55: -1.8
5.05: -1.2
6.05: -0.5
7.05: -0.3
9.05: -0.1

**CC(=O)O and NN, H···N**

1.35: -3.9
1.55: -12.6
1.75: -14.5
1.95: -13.5
2.15: -11.5
2.45: -8.5
2.75: -6.0
3.25: -3.4
3.75: -2.0
4.75: -0.8
5.75: -0.3
7.75: -0.1

**N[C@@H]1CCCO1 and c1ccncc1, H···N**

1.80: -3.0
2.00: -5.4
2.20: -6.0
2.40: -5.7
2.60: -5.0
2.90: -4.0
3.20: -3.1
3.70: -2.0
4.20: -1.3
5.20: -0.6
6.20: -0.3
8.20: -0.1

**O/C=C/CO and CC(N)=O, H···O**

1.39: -4.4
1.59: -10.5
1.79: -11.8
1.99: -11.1
2.19: -9.7
2.49: -7.4
2.79: -5.5
3.29: -3.3
3.79: -2.1
4.79: -0.9
5.79: -0.5
7.79: -0.2